## Conformers (computed, gas phase, atoms numbered as in the SMILES, hydrogens last, from a machine-learned potential, ±0.004 eV)

### CC(C)C(=O)CC(=O)c1ccc(F)cc1

conformer: shape | energy above the lowest (eV)
1: C1-C2-C4-O5 27°; C2-C4-C6-C7 77°; C4-C6-C7-O8 -95°; C6-C7-C9-C10 171° | 0.000
2: C1-C2-C4-O5 -51°; C2-C4-C6-C7 59°; C4-C6-C7-O8 -100°; C6-C7-C9-C10 -6° | 0.007
3: C1-C2-C4-O5 115°; C2-C4-C6-C7 100°; C4-C6-C7-O8 -102°; C6-C7-C9-C10 175° | 0.032
4: C1-C2-C4-O5 -146°; C2-C4-C6-C7 66°; C4-C6-C7-O8 -106°; C6-C7-C9-C10 -3° | 0.039

### O=C(O)c1ccccc1CCc1cccc2conc12

1: O1-C2-O3-H21 -1°; O1-C2-C4-C5 167°; C8-C9-C10-C11 -97°; C9-C10-C11-C12 53°; C10-C11-C12-C13 -112° | 0.000
2: O1-C2-O3-H21 -1°; O1-C2-C4-C5 176°; C8-C9-C10-C11 -98°; C9-C10-C11-C12 57°; C10-C11-C12-C13 86° | 0.036
3: O1-C2-O3-H21 1°; O1-C2-C4-C5 175°; C8-C9-C10-C11 102°; C9-C10-C11-C12 -51°; C10-C11-C12-C13 -84° | 0.037
4: O1-C2-O3-H21 168°; O1-C2-C4-C5 104°; C8-C9-C10-C11 103°; C9-C10-C11-C12 -52°; C10-C11-C12-C13 -84°; hydrogen bond O3-H···N19 1.90 Å | 0.039
5: O1-C2-O3-H21 0°; O1-C2-C4-C5 -25°; C8-C9-C10-C11 107°; C9-C10-C11-C12 -49°; C10-C11-C12-C13 113° | 0.059

### C=CC[C@H](CN)CCC#N

1: C1-C2-C3-C4 118°; C2-C3-C4-C5 -64°; C3-C4-C5-N6 -65°; C4-C5-N6-H19 -96°; C3-C4-C7-C8 -175° | 0.000
2: C1-C2-C3-C4 -114°; C2-C3-C4-C5 67°; C3-C4-C5-N6 172°; C4-C5-N6-H19 174°; C3-C4-C7-C8 -57° | 0.022
3: C1-C2-C3-C4 -120°; C2-C3-C4-C5 -171°; C3-C4-C5-N6 -65°; C4-C5-N6-H19 -77°; C3-C4-C7-C8 -178° | 0.032
4: C1-C2-C3-C4 -125°; C2-C3-C4-C5 69°; C3-C4-C5-N6 -73°; C4-C5-N6-H19 -169°; C3-C4-C7-C8 -55° | 0.050
5: C1-C2-C3-C4 122°; C2-C3-C4-C5 -60°; C3-C4-C5-N6 177°; C4-C5-N6-H19 81°; C3-C4-C7-C8 -57° | 0.054

### CC(C)(C)C(=O)CC=O

1: C1-C2-C5-O6 -120°; C2-C5-C7-C8 -111°; C5-C7-C8-O9 127° | 0.000
2: C1-C2-C5-O6 -135°; C2-C5-C7-C8 -96°; C5-C7-C8-O9 5° | 0.058
3: C1-C2-C5-O6 30°; C2-C5-C7-C8 -66°; C5-C7-C8-O9 -103° | 0.146